Conformers, calculated (gas phase, atoms numbered as in the SMILES, hydrogens last, machine-learned potential, ±0.4 kJ/mol)

FC(F)(F)[C@@H]1C=C[C@@H](c2ccco2)C=C1

conformer,shape,ΔE (kJ/mol)
1,F1-C2-C5-C6 -57°; C7-C8-C9-C10 -118°,0.00
2,F1-C2-C5-C6 -177°; C7-C8-C9-C10 63°,2.33

FC(F)(F)O[C@@H]1C=C[C@H](C(F)(F)F)C=C1

conformer,shape,ΔE (kJ/mol)
1,F1-C2-O5-C6 -180°; C2-O5-C6-C7 -120°; C8-C9-C10-F11 58°,0.00
2,F1-C2-O5-C6 -74°; C2-O5-C6-C7 51°; C8-C9-C10-F11 57°,8.13

FC(F)(F)O[C@@H]1C=C[C@H](C2CC2)C=C1

conformer,shape,ΔE (kJ/mol)
1,F1-C2-O5-C6 -60°; C2-O5-C6-C7 -119°; C8-C9-C10-C11 153°,0.00
2,F1-C2-O5-C6 -59°; C2-O5-C6-C7 -121°; C8-C9-C10-C11 25°,5.66
3,F1-C2-O5-C6 165°; C2-O5-C6-C7 48°; C8-C9-C10-C11 152°,7.33
4,F1-C2-O5-C6 172°; C2-O5-C6-C7 56°; C8-C9-C10-C11 -40°,13.11

FC(F)(F)O[C@@H]1C=C[C@@H](C2CC2)C=C1

conformer,shape,ΔE (kJ/mol)
1,F1-C2-O5-C6 60°; C2-O5-C6-C7 -118°; C8-C9-C10-C11 -153°,0.00
2,F1-C2-O5-C6 60°; C2-O5-C6-C7 -120°; C8-C9-C10-C11 81°,5.31
3,F1-C2-O5-C6 45°; C2-O5-C6-C7 48°; C8-C9-C10-C11 -82°,7.86
4,F1-C2-O5-C6 45°; C2-O5-C6-C7 47°; C8-C9-C10-C11 83°,13.51

FC(F)(F)O[C@@H]1C=C[C@H](Cl)C=C1

conformer,shape,ΔE (kJ/mol)
1,F1-C2-O5-C6 -61°; C2-O5-C6-C7 -117°,0.00
2,F1-C2-O5-C6 -76°; C2-O5-C6-C7 51°,8.06

FC(F)(F)O[C@@H]1C=C[C@@H](Cl)C=C1

conformer,shape,ΔE (kJ/mol)
1,F1-C2-O5-C6 -60°; C2-O5-C6-C7 -118°,0.00
2,F1-C2-O5-C6 -166°; C2-O5-C6-C7 79°,7.44